**Proton affinities, calculated (isolated molecules, 298.15 K, ±1.9 kJ/mol)**

NC(=S)NS:

ion formed: atom, proton affinity (kJ/mol)
NC(=[SH+])NS: S, 887.3

CC1CC(=O)N(Cl)C1:

CC1CC(=[OH+])N(Cl)C1: O, 876.3

CCOC(=O)COO:

CCOC(=[OH+])COO: O, 838.0
CC[OH+]C(=O)COO: O, 767.0

CCOC1CCCC1S:

CC[OH+]C1CCCC1S: O, 861.4
CCOC1CCCC1[SH2+]: S, 837.6

C#Cc1conc1NC:

C#Cc1co[nH+]c1NC: N, 901.5
C#Cc1conc1[NH2+]C: N, 855.7

C=CCSC=CBr:

C=CC[SH+]C=CBr: S, 819.4

C=CCCCNC(C)=O:

C=CCCCNC(C)=[OH+]: O, 910.5

O=C(O)CCCO:

OCCCC(O)=[OH+]: O, 877.8

CC(Cl)CCC=O:

CC(Cl)CCC=[OH+]: O, 813.0

C=CC=NNC(C)=O:

C=CC=NNC(C)=[OH+]: O, 904.5
C=CC=[NH+]NC(C)=O: N, 889.8